## Conformers (computed, gas phase, atoms numbered as in the SMILES, hydrogens last, machine-learned potential, ±0.4 kJ/mol)

### C[Si](C)(C)[C@H]1NC(=O)[C@@H]1CCO

conformer	shape	energy above the lowest (kJ/mol)
1	C1-Si2-C5-N6 71°; C7-C9-C10-C11 69°; C9-C10-C11-O12 -74°; C10-C11-O12-H29 59°; hydrogen bond O12-H···O8 1.94 Å	0.0
2	C1-Si2-C5-N6 -176°; C7-C9-C10-C11 -172°; C9-C10-C11-O12 -57°; C10-C11-O12-H29 -66°	9.4
3	C1-Si2-C5-N6 68°; C7-C9-C10-C11 -28°; C9-C10-C11-O12 82°; C10-C11-O12-H29 -59°; hydrogen bond O12-H···O8 2.01 Å	9.8
4	C1-Si2-C5-N6 -52°; C7-C9-C10-C11 75°; C9-C10-C11-O12 67°; C10-C11-O12-H29 -167°	10.9

### C[Si](C)(C)[C@H]1NC(=O)[C@H]1S

conformer	shape	energy above the lowest (kJ/mol)
1	C1-Si2-C5-N6 -167°; C7-C9-S10-H23 -33°	0.0
2	C1-Si2-C5-N6 -52°; C7-C9-S10-H23 23°	1.0
3	C1-Si2-C5-N6 -46°; C7-C9-S10-H23 -172°	3.9

### C[Si](C)(C)[C@H]1NC(=O)[C@@H]1S

conformer	shape	energy above the lowest (kJ/mol)
1	C1-Si2-C5-N6 -53°; C7-C9-S10-H23 59°	0.0
2	C1-Si2-C5-N6 68°; C7-C9-S10-H23 -45°	1.2
3	C1-Si2-C5-N6 70°; C7-C9-S10-H23 -174°	4.4

### C[Si](C)(C)[C@H]1NC(=O)[C@H]1S(C)(=O)=O

conformer	shape	energy above the lowest (kJ/mol)
1	C1-Si2-C5-N6 87°; C7-C9-S10-C11 -61°	0.0
2	C1-Si2-C5-N6 178°; C7-C9-S10-C11 -74°	2.8
3	C1-Si2-C5-N6 61°; C7-C9-S10-C11 16°	8.9
4	C1-Si2-C5-N6 -166°; C7-C9-S10-C11 -177°	22.5